## Conformers, calculated (isolated molecules, atoms numbered as in the SMILES, hydrogens last, ±0.1 kcal/mol)

### COc1ncc(C(N)=O)cn1

| conformer | shape | energy above the lowest (kcal/mol) |
| --- | --- | --- |
| 1 | C1-O2-C3-N4 180°; C5-C6-C7-N8 14°; C6-C7-N8-H16 173° | 0.00 |
| 2 | C1-O2-C3-N4 180°; C5-C6-C7-N8 165°; C6-C7-N8-H16 -173° | 0.18 |

### C1CC[C@@H]2CCNCO[C@H]2CC1

| conformer | shape | energy above the lowest (kcal/mol) |
| --- | --- | --- |
| 1 | differs in other angles | 0.00 |
| 2 | differs in other angles | 1.91 |
| 3 | differs in other angles | 3.90 |
| 4 | differs in other angles | 4.45 |
| 5 | differs in other angles | 4.64 |